## Conformers of CN(C)NC(=S)N[SiH3], calculated (gas phase, atoms numbered as in the SMILES, hydrogens last, machine-learned potential, ±0.4 kJ/mol)

{"conformer": "1", "shape": "C1-N2-N4-C5 -146°; N2-N4-C5-S6 -160°; N4-C5-N7-Si8 4°", "relative_energy_kj_per_mol": 0.0}
{"conformer": "2", "shape": "C1-N2-N4-C5 -117°; N2-N4-C5-S6 179°; N4-C5-N7-Si8 -180°", "relative_energy_kj_per_mol": 2.5}
{"conformer": "3", "shape": "C1-N2-N4-C5 67°; N2-N4-C5-S6 -179°; N4-C5-N7-Si8 180°", "relative_energy_kj_per_mol": 30.5}

19
CN(C)NC(=S)N[SiH3] conformer 1, 0.0 kJ/mol
C 1.6307 -0.9598 -0.5170
N 0.2739 -0.4883 -0.2717
C -0.6827 -1.5907 -0.1893
N -0.1070 0.4295 -1.2639
C -0.9343 1.4439 -0.8577
S -1.8399 2.2903 -1.9541
N -0.9016 1.6769 0.4747
Si 0.1128 0.9405 1.7076
H 1.9282 -1.5980 0.3127
H 2.2959 -0.1040 -0.5704
H 1.6946 -1.5321 -1.4479
H -0.3963 -2.2442 0.6314
H -0.7052 -2.1656 -1.1207
H -1.6719 -1.1845 0.0095
H -0.3185 0.0639 -2.1846
H -1.4740 2.4680 0.7256
H -0.3129 -0.3647 2.2470
H 1.5639 1.0142 1.4632
H -0.1558 1.9044 2.8057

19
CN(C)NC(=S)N[SiH3] conformer 2, 2.5 kJ/mol
C -1.6443 -1.6567 -0.0500
N -0.7933 -0.6249 -0.6319
C -0.9151 -0.5815 -2.0847
N 0.5375 -0.8494 -0.2746
C 1.2392 0.0356 0.4680
S 2.8217 -0.2571 0.9002
N 0.5915 1.1616 0.8350
Si 1.3798 2.3947 1.7920
H -2.6808 -1.4367 -0.2964
H -1.5234 -1.6505 1.0293
H -1.3950 -2.6542 -0.4333
H -0.2688 0.2008 -2.4725
H -1.9474 -0.3559 -2.3435
H -0.6371 -1.5379 -2.5455
H 1.0072 -1.7030 -0.5457
H -0.3650 1.2191 0.5103
H 1.7650 1.9001 3.1196
H 2.5206 2.9938 1.0884
H 0.3076 3.4020 1.9353

19
CN(C)NC(=S)N[SiH3] conformer 3, 30.5 kJ/mol
C 0.9045 1.4520 -1.3054
N -0.2888 1.5757 -0.4851
C -0.0493 1.9612 0.8955
N -1.2074 0.5392 -0.6440
C -1.0761 -0.7614 -0.2963
S -2.2966 -1.8590 -0.5916
N 0.0704 -1.1634 0.3017
Si 0.2914 -2.8374 0.7775
H 1.4220 2.4096 -1.2928
H 0.6080 1.2281 -2.3262
H 1.6107 0.6813 -0.9728
H 0.4698 2.9179 0.8918
H -1.0050 2.0826 1.3974
H 0.5567 1.2502 1.4710
H -2.0753 0.7847 -1.0882
H 0.7850 -0.4748 0.4667
H 0.3029 -3.7477 -0.3729
H 1.6464 -2.7824 1.3695
H -0.6692 -3.2562 1.8043